**Computed enthalpies of homolysis (gas phase, 298.15 K, machine-learned potential, ±0.5 kcal/mol)**

CC(=C=O)C[Si](C)(C)C

| bond | radicals formed | enthalpy of homolysis (kcal/mol) |
| --- | --- | --- |
| C-C | [CH3] + C[Si](C)(C)C[C]=C=O | 84.4 |
| C-C | C[C]=C=O + [CH2][Si](C)(C)C | 86.7 |
| C-Si | [CH2]C(C)=C=O + C[Si](C)C | 78.9 |
| C-Si | CC(=C=O)C[Si](C)C + [CH3] | 92.8 |
| C-H | [CH2]C(=C=O)C[Si](C)(C)C + [H] | 89.1 |
| C-H | CC(=C=O)[CH][Si](C)(C)C + [H] | 85.7 |
| C-H | [CH2][Si](C)(C)CC(C)=C=O + [H] | 101.4 |

CC(=C=O)Cc1ccc([N+](=O)[O-])cc1

| bond | radicals formed | enthalpy of homolysis (kcal/mol) |
| --- | --- | --- |
| C-C | [CH3] + O=C=[C]Cc1ccc([N+](=O)[O-])cc1 | 91.4 |
| C-C | C[C]=C=O + [CH2]c1ccc([N+](=O)[O-])cc1 | 76.4 |
| C-C | [CH2]C(C)=C=O + O=[N+]([O-])c1cc[c]cc1 | 92.2 |
| C-H | [CH2]C(=C=O)Cc1ccc([N+](=O)[O-])cc1 + [H] | 90.8 |
| C-H | CC(=C=O)[CH]c1ccc([N+](=O)[O-])cc1 + [H] | 79.9 |
| C-H | CC(=C=O)Cc1[c]cc([N+](=O)[O-])cc1 + [H] | 113.6 |
| C-H | CC(=C=O)Cc1c[c]c([N+](=O)[O-])cc1 + [H] | 115.4 |
| C-N | CC(=C=O)Cc1cc[c]cc1 + O=[N+][O-] | 73.9 |